# Calculated deprotonation enthalpies (gas phase, 298.15 K, ±1.8 kJ/mol)

## NC=CC[N+](=O)[O-]

ion formed,atom,deprotonation enthalpy (kJ/mol)
NC=C[CH-][N+](=O)[O-],C,1472.5
[NH-]C=CC[N+](=O)[O-],N,1502.2

## NCC=CC(F)(F)F

ion formed,atom,deprotonation enthalpy (kJ/mol)
[NH-]CC=CC(F)(F)F,N,1603.4

## NCC=CC(N)=O

ion formed,atom,deprotonation enthalpy (kJ/mol)
[NH-]C(=O)C=CCN,N,1487.7